Computed conformers of CS(=O)(=O)[C@@H]1C[C@H](Br)OC1=O (isolated molecules, atoms numbered as in the SMILES, hydrogens last, ±0.004 eV)

conformer	shape	relative energy (eV)
1	C1-S2-C5-C6 -178°	0.000
2	C1-S2-C5-C6 178°	0.003
3	C1-S2-C5-C6 82°	0.107
4	C1-S2-C5-C6 -59°	0.218
5	C1-S2-C5-C6 -66°	0.227